**Calculated conformers of c1csc(OCc2cc[nH]c2)c1 (isolated molecules, atoms numbered as in the SMILES, hydrogens last, machine-learned potential, ±0.1 kcal/mol)**

conformer: shape, energy above the lowest (kcal/mol)
- 1: S3-C4-O5-C6 -178°; C4-O5-C6-C7 178°; O5-C6-C7-C8 -74°, 0.00
- 2: S3-C4-O5-C6 63°; C4-O5-C6-C7 62°; O5-C6-C7-C8 76°, 0.16
- 3: S3-C4-O5-C6 174°; C4-O5-C6-C7 73°; O5-C6-C7-C8 -150°, 0.40
- 4: S3-C4-O5-C6 63°; C4-O5-C6-C7 63°; O5-C6-C7-C8 -83°, 0.72